**Calculated geometry and vibrations (gas phase, Å, at the energy minimum)**

**C[Si](C)(CO)c1nnc(C(N)=O)o1, C6H11N3O3Si**

24
C[Si](C)(CO)c1nnc(C(N)=O)o1 C6H11N3O3Si
C -2.070 2.515 1.820
H -1.308 -1.414 -2.362
H 1.360 -2.013 1.341
H 2.973 0.170 -0.675
H -2.140 1.817 3.743
H 2.815 -0.187 -2.397
C -0.106 -0.026 0.311
O 1.933 -2.449 0.698
H 0.049 -1.266 -3.480
C -0.418 -0.829 -2.597
H 2.038 1.247 -1.723
O -0.805 1.143 0.229
H 1.855 -3.027 -1.246
O -2.363 3.339 0.981
N -2.429 2.548 3.119
N -0.873 0.381 2.296
Si 0.776 -0.806 -1.173
H 0.309 -3.140 -0.429
H -2.990 3.313 3.444
C -1.242 1.318 1.489
C 2.291 0.206 -1.524
N -0.125 -0.503 1.521
C 1.206 -2.518 -0.530
H -0.736 0.182 -2.853

Harmonic vibrations (cm^-1): 27, 50, 79, 86, 102, 135, 145, 159, 160, 176, 190, 199, 265, 273, 305, 332, 382, 460, 517, 566, 574, 639, 668, 681, 696, 700, 710, 738, 781, 800, 828, 862, 878, 983, 998, 1047, 1051, 1106, 1176, 1186, 1284, 1292, 1298, 1303, 1434, 1443, 1459, 1459, 1467, 1472, 1473, 1504, 1577, 1624, 1790, 2997, 3034, 3034, 3069, 3117, 3118, 3123, 3128, 3599, 3732, 3744
Zero-point energy: 4.915 eV
Entropy at 298.15 K (vibrations below 60 cm^-1 counted as 60): 520.2 J/(mol K)
Rotational constants (GHz): 1.371, 0.385, 0.333

**C[Si](C)(COC#N)NC(=O)[C@]1(Oc2ccncc2)CC[C@@H]1Cl, C14H18ClN3O3Si**

40
C[Si](C)(COC#N)NC(=O)[C@]1(Oc2ccncc2)CC[C@@H]1Cl C14H18ClN3O3Si
H -2.604 -1.941 1.886
N -1.337 2.914 1.506
H 3.104 1.075 -3.455
H -4.348 0.497 0.018
H -0.072 -1.401 0.284
H 3.165 1.488 -0.961
H 3.241 -1.607 2.143
O -0.604 0.968 -1.681
C -3.264 0.610 0.010
C 2.210 0.898 -2.866
H -2.997 1.396 -0.694
Si -2.397 -1.019 -0.392
C -2.089 2.032 1.424
C 1.488 1.657 2.933
C 2.040 -0.018 1.337
H -2.442 -2.469 -2.373
H -3.951 -1.565 -2.226
H 0.828 1.736 0.904
H 2.989 -1.000 -2.101
C 2.757 -0.100 3.607
N -0.666 -0.783 -0.249
H -2.491 -0.765 -2.830
H 1.598 2.310 -1.224
C 2.735 -0.676 2.348
H -2.283 -3.221 0.710
O -2.924 1.058 1.375
C 2.039 -0.516 -2.307
C -2.832 -2.294 0.881
C 1.507 0.081 -0.988
C -2.868 -1.498 -2.117
H -3.896 -2.529 0.840
N 2.148 1.051 3.919
C 1.401 1.178 1.627
C 2.176 1.411 -1.408
O 2.024 -0.633 0.117
Cl 1.038 -1.681 -3.193
H 0.980 2.579 3.182
H 1.322 1.214 -3.406
C -0.017 0.149 -0.993
H 3.292 -0.588 4.411

Harmonic vibrations (cm^-1): 20, 22, 43, 44, 65, 70, 86, 94, 105, 113, 132, 136, 150, 155, 162, 182, 191, 211, 230, 240, 245, 268, 313, 332, 352, 361, 398, 404, 465, 507, 544, 549, 584, 597, 606, 633, 644, 675, 682, 705, 725, 746, 759, 765, 774, 786, 799, 837, 842, 853, 864, 872, 876, 903, 910, 939, 972, 977, 1008, 1009, 1019, 1073, 1075, 1110, 1125, 1138, 1152, 1172, 1222, 1236, 1243, 1256, 1262, 1277, 1285, 1294, 1296, 1300, 1302, 1312, 1318, 1362, 1444, 1455, 1460, 1462, 1466, 1468, 1471, 1476, 1493, 1529, 1627, 1634, 1732, 2299, 3033, 3033, 3067, 3090, 3100, 3114, 3116, 3123, 3124, 3130, 3137, 3162, 3172, 3176, 3189, 3211, 3228, 3589
Zero-point energy: 8.379 eV
Entropy at 298.15 K (vibrations below 60 cm^-1 counted as 60): 679.3 J/(mol K)
Rotational constants (GHz): 0.270, 0.237, 0.164

**C[Si](C)(COC(=O)c1ccccc1)[C@H]1C[C@@H]2OCC[C@H]2CN1, C17H25NO3Si**

47
C[Si](C)(COC(=O)c1ccccc1)[C@H]1C[C@@H]2OCC[C@H]2CN1 C17H25NO3Si
H 6.461 1.331 0.019
H 0.655 -0.530 3.425
H -1.583 -3.089 0.950
C -2.924 -1.134 -1.102
O -0.338 1.214 -2.212
C -0.754 -2.450 1.252
H -2.091 -0.734 -4.121
H -2.262 -1.964 -0.849
C -2.342 0.301 0.840
H -0.721 1.721 0.489
H 1.580 0.993 -0.711
H -3.405 -1.684 3.074
C 4.863 1.426 -1.413
C 3.490 1.331 -1.614
O 2.716 0.607 3.053
C -0.361 0.431 -3.417
O 1.055 0.308 1.566
H -0.099 -2.296 0.395
C -1.540 1.262 -0.065
H -0.382 -0.344 -0.862
H -1.003 -1.624 -3.053
H -0.182 -2.988 2.012
C 0.145 0.066 2.665
H 3.071 1.480 -2.599
C 5.395 1.252 -0.138
H 5.518 1.640 -2.246
H -0.101 1.023 3.133
H -3.799 -1.559 -1.595
H -2.188 2.059 -0.440
H -2.888 0.917 1.563
H -4.156 0.116 -0.090
C 4.555 0.984 0.933
C -1.037 0.461 -1.234
C -2.184 -0.160 -2.000
C 3.180 0.876 0.729
N -3.376 -0.490 0.136
H -2.015 -1.934 4.134
H 4.943 0.855 1.933
Si -1.367 -0.849 1.996
H -0.574 1.109 -4.241
C -2.482 -1.234 3.440
C 2.645 1.052 -0.547
C 2.325 0.593 1.913
H 0.622 -0.017 -3.578
H -2.747 -0.334 3.997
C -1.454 -0.649 -3.243
H -2.862 0.656 -2.275

Harmonic vibrations (cm^-1): 15, 27, 40, 53, 57, 60, 90, 114, 120, 133, 147, 159, 179, 187, 201, 206, 224, 233, 250, 290, 303, 334, 351, 370, 389, 411, 442, 456, 500, 520, 553, 578, 624, 657, 674, 681, 697, 700, 708, 718, 722, 735, 770, 783, 815, 817, 821, 845, 851, 867, 871, 890, 918, 948, 961, 963, 987, 990, 1003, 1004, 1015, 1017, 1020, 1045, 1058, 1097, 1099, 1122, 1134, 1138, 1146, 1172, 1173, 1192, 1200, 1214, 1236, 1243, 1245, 1272, 1275, 1285, 1290, 1290, 1321, 1328, 1331, 1339, 1341, 1347, 1363, 1376, 1396, 1409, 1430, 1460, 1464, 1472, 1473, 1481, 1483, 1487, 1497, 1499, 1505, 1528, 1532, 1632, 1650, 1776, 2944, 3008, 3013, 3027, 3028, 3028, 3031, 3033, 3050, 3054, 3084, 3094, 3095, 3097, 3106, 3112, 3117, 3119, 3126, 3182, 3194, 3203, 3213, 3232, 3499
Zero-point energy: 10.824 eV
Entropy at 298.15 K (vibrations below 60 cm^-1 counted as 60): 655.9 J/(mol K)
Rotational constants (GHz): 0.350, 0.202, 0.140